Reaction energies, calculated (gas phase, 298.15 K, from a machine-learned potential, ±0.6 kcal/mol)

{"reaction": "C(=CC1CCC1)OCc1ccco1 + hydrogen, [H][H] → CCC(C)C=COCc1ccco1", "type": "opening of the four-membered ring with hydrogen", "reaction_enthalpy_kcal_per_mol": -35.1, "gibbs_energy_of_reaction_kcal_per_mol": -27.7, "log10_k": 20.3}
{"reaction": "CC(C)CC#CCF + chlorine, ClCl → CC(CCl)CC#CCF + hydrogen chloride, Cl", "type": "chlorination of a saturated carbon", "reaction_enthalpy_kcal_per_mol": -29.0, "gibbs_energy_of_reaction_kcal_per_mol": -28.1, "log10_k": 20.6}
{"reaction": "FC(F)C1CCSCC1 + chlorine, ClCl → FC(F)C1(Cl)CCSCC1 + hydrogen chloride, Cl", "type": "chlorination of a saturated carbon", "reaction_enthalpy_kcal_per_mol": -30.0, "gibbs_energy_of_reaction_kcal_per_mol": -28.8, "log10_k": 21.1}
{"reaction": "CON1CCC(N)CC1 + chlorine, ClCl → CON1CCC(N)(Cl)CC1 + hydrogen chloride, Cl", "type": "chlorination of a saturated carbon", "reaction_enthalpy_kcal_per_mol": -37.2, "gibbs_energy_of_reaction_kcal_per_mol": -36.2, "log10_k": 26.5}